Calculated bonds broken and formed (isolated molecules, 298.15 K, bond dissociation enthalpies in kcal/mol, ±0.6 kcal/mol)

C=CC(C)CC(C=C)Cc1ccccc1 + hydrogen, [H][H] → ethylene, C=C + C=CC(CCC)Cc1ccccc1; broken C-C in C=CC(C)CC(C=C)Cc1ccccc1 98.9, H-H in hydrogen, [H][H] 104.1; formed C-H in ethylene, C=C 110.5, C-H in C=CC(CCC)Cc1ccccc1 98.5; ΔH 203.0 - 209.0 = -6.0 kcal/mol